Enthalpies of homolysis of O=[N+]([O-])c1ccccn1 (computed, isolated molecules, 298.15 K, ±0.5 kcal/mol)

| bond | radicals formed | enthalpy of homolysis (kcal/mol) |
| --- | --- | --- |
| C-H | O=[N+]([O-])c1[c]cccn1 + [H] | 115.3 |
| C-H | O=[N+]([O-])c1c[c]ccn1 + [H] | 113.2 |
| C-H | O=[N+]([O-])c1cc[c]cn1 + [H] | 114.4 |
| C-H | O=[N+]([O-])c1ccc[c]n1 + [H] | 108.9 |
| C-N | O=[N+][O-] + [c]1ccccn1 | 66.3 |